## Conformers, computed (isolated molecules, atoms numbered as in the SMILES, hydrogens last, from a machine-learned potential, ±0.1 kcal/mol)

### Cc1ccc(O)nn1

| conformer | shape | ΔE (kcal/mol) |
| --- | --- | --- |
| 1 | C4-C5-O6-H14 180° | 0.00 |
| 2 | C4-C5-O6-H14 0° | 6.17 |

### Cc1ccc(/C=N/C(=O)CCF)cc1

| conformer | shape | ΔE (kcal/mol) |
| --- | --- | --- |
| 1 | C4-C5-C6-N7 -179°; C6-N7-C8-O9 47°; N7-C8-C10-C11 45°; C8-C10-C11-F12 60° | 0.00 |
| 2 | C4-C5-C6-N7 0°; C6-N7-C8-O9 -43°; N7-C8-C10-C11 -159°; C8-C10-C11-F12 71° | 0.03 |
| 3 | C4-C5-C6-N7 -180°; C6-N7-C8-O9 49°; N7-C8-C10-C11 46°; C8-C10-C11-F12 59° | 0.04 |
| 4 | C4-C5-C6-N7 180°; C6-N7-C8-O9 0°; N7-C8-C10-C11 180°; C8-C10-C11-F12 180° | 0.66 |
| 5 | C4-C5-C6-N7 -1°; C6-N7-C8-O9 -41°; N7-C8-C10-C11 78°; C8-C10-C11-F12 -178° | 0.95 |

### Cc1ccc(/C=N\C(=O)CCF)cc1

| conformer | shape | ΔE (kcal/mol) |
| --- | --- | --- |
| 1 | C4-C5-C6-N7 173°; C6-N7-C8-O9 94°; N7-C8-C10-C11 167°; C8-C10-C11-F12 -72° | 0.00 |
| 2 | C4-C5-C6-N7 159°; C6-N7-C8-O9 100°; N7-C8-C10-C11 -180°; C8-C10-C11-F12 -179° | 0.69 |
| 3 | C4-C5-C6-N7 -13°; C6-N7-C8-O9 80°; N7-C8-C10-C11 39°; C8-C10-C11-F12 61° | 1.49 |

### FC(F)CO/C=C/OC(F)(F)F

| conformer | shape | ΔE (kcal/mol) |
| --- | --- | --- |
| 1 | F1-C2-C4-O5 -70°; C2-C4-O5-C6 180°; C4-O5-C6-C7 1°; C6-C7-O8-C9 125°; C7-O8-C9-F10 58° | 0.00 |
| 2 | F1-C2-C4-O5 -68°; C2-C4-O5-C6 83°; C4-O5-C6-C7 -162°; C6-C7-O8-C9 128°; C7-O8-C9-F10 -62° | 1.37 |
| 3 | F1-C2-C4-O5 -70°; C2-C4-O5-C6 93°; C4-O5-C6-C7 -8°; C6-C7-O8-C9 125°; C7-O8-C9-F10 58° | 1.48 |
| 4 | F1-C2-C4-O5 177°; C2-C4-O5-C6 -80°; C4-O5-C6-C7 146°; C6-C7-O8-C9 -130°; C7-O8-C9-F10 -179° | 2.00 |
| 5 | F1-C2-C4-O5 -60°; C2-C4-O5-C6 180°; C4-O5-C6-C7 0°; C6-C7-O8-C9 180°; C7-O8-C9-F10 60° | 2.28 |

### FC(F)CO/C=C\OC(F)(F)F

| conformer | shape | ΔE (kcal/mol) |
| --- | --- | --- |
| 1 | F1-C2-C4-O5 -173°; C2-C4-O5-C6 -85°; C4-O5-C6-C7 167°; C6-C7-O8-C9 170°; C7-O8-C9-F10 59° | 0.00 |
| 2 | F1-C2-C4-O5 -180°; C2-C4-O5-C6 83°; C4-O5-C6-C7 -6°; C6-C7-O8-C9 129°; C7-O8-C9-F10 -64° | 0.63 |
| 3 | F1-C2-C4-O5 -70°; C2-C4-O5-C6 171°; C4-O5-C6-C7 159°; C6-C7-O8-C9 173°; C7-O8-C9-F10 60° | 0.67 |
| 4 | F1-C2-C4-O5 -173°; C2-C4-O5-C6 180°; C4-O5-C6-C7 3°; C6-C7-O8-C9 172°; C7-O8-C9-F10 -179° | 0.79 |
| 5 | F1-C2-C4-O5 -70°; C2-C4-O5-C6 179°; C4-O5-C6-C7 -170°; C6-C7-O8-C9 150°; C7-O8-C9-F10 60° | 0.81 |

### C[C@@H]1CC[C@@H]([C@H](C)CC(=O)O)C1

| conformer | shape | ΔE (kcal/mol) |
| --- | --- | --- |
| 1 | C4-C5-C6-C7 -56°; C5-C6-C8-C9 -168°; C6-C8-C9-O10 21°; C8-C9-O11-H28 -177° | 0.00 |
| 2 | C4-C5-C6-C7 -55°; C5-C6-C8-C9 -177°; C6-C8-C9-O10 -117°; C8-C9-O11-H28 -180° | 0.35 |
| 3 | C4-C5-C6-C7 62°; C5-C6-C8-C9 -66°; C6-C8-C9-O10 -25°; C8-C9-O11-H28 177° | 0.78 |
| 4 | C4-C5-C6-C7 -59°; C5-C6-C8-C9 62°; C6-C8-C9-O10 -84°; C8-C9-O11-H28 -179° | 0.91 |
| 5 | C4-C5-C6-C7 -56°; C5-C6-C8-C9 62°; C6-C8-C9-O10 79°; C8-C9-O11-H28 179° | 1.00 |